Acidities, calculated (gas phase, 298.15 K, ±0.4 kcal/mol):

NCC=C=CC(F)(F)F:

| ion formed | atom | deprotonation enthalpy (kcal/mol) |
| --- | --- | --- |
| [NH-]CC=C=CC(F)(F)F | N | 382.5 |

NCC=C=CC=O:

| ion formed | atom | deprotonation enthalpy (kcal/mol) |
| --- | --- | --- |
| [NH-]CC=C=CC=O | N | 379.2 |

NCC=C=CCCl:

| ion formed | atom | deprotonation enthalpy (kcal/mol) |
| --- | --- | --- |
| [NH-]CC=C=CCCl | N | 386.8 |

O=C(O)CC=C=CF:

| ion formed | atom | deprotonation enthalpy (kcal/mol) |
| --- | --- | --- |
| O=C([O-])CC=C=CF | O | 336.6 |
| O=C(O)[CH-]C=C=CF | C | 342.9 |

OB(O)C=C=CBr:

| ion formed | atom | deprotonation enthalpy (kcal/mol) |
| --- | --- | --- |
| [O-]B(O)C=C=CBr | O | 348.9 |

OB(O)C=C=CC1CC1:

| ion formed | atom | deprotonation enthalpy (kcal/mol) |
| --- | --- | --- |
| [O-]B(O)C=C=CC1CC1 | O | 355.1 |